## Conformers (computed, isolated molecules, atoms numbered as in the SMILES, hydrogens last, from a machine-learned potential, ±0.4 kJ/mol)

### CC[C@@H]1NC(=O)[C@H]1F

conformer: shape; relative energy (kJ/mol)
1: C1-C2-C3-N4 174°; 0.0
2: C1-C2-C3-N4 -68°; 0.2
3: C1-C2-C3-N4 49°; 3.9

16
CC[C@@H]1NC(=O)[C@H]1F conformer 1, 0.0 kJ/mol
C -1.2404 1.7358 0.0274
C -0.5330 0.6938 -0.8272
C 0.5907 0.0296 -0.0648
N 1.2617 -1.0848 -0.7477
C 1.0613 -2.0107 0.2394
O 1.4249 -3.1417 0.4025
C 0.1949 -0.9967 1.0220
F 0.6235 -0.7185 2.2887
H -0.5572 2.5339 0.3158
H -1.6333 1.2908 0.9420
H -2.0732 2.1841 -0.5103
H -0.1290 1.1593 -1.7285
H -1.2344 -0.0757 -1.1569
H 1.2931 0.7632 0.3353
H 1.8172 -1.1235 -1.5858
H -0.8668 -1.2388 1.0482

16
CC[C@@H]1NC(=O)[C@H]1F conformer 2, 0.2 kJ/mol
C -1.5418 -1.4601 -0.5112
C -1.0470 -0.0211 -0.5414
C 0.4417 0.0753 -0.3022
N 0.8889 -0.2803 1.0550
C 1.5620 0.8869 1.2976
O 2.2679 1.2657 2.1894
C 1.0395 1.4740 -0.0336
F 2.0097 1.8774 -0.9074
H -1.3491 -1.9186 0.4589
H -1.0424 -2.0592 -1.2726
H -2.6134 -1.5125 -0.6918
H -1.5631 0.5700 0.2179
H -1.2667 0.4311 -1.5107
H 1.0084 -0.4441 -1.0774
H 0.9005 -1.1547 1.5526
H 0.3049 2.2700 0.0769

16
CC[C@@H]1NC(=O)[C@H]1F conformer 3, 3.9 kJ/mol
C 1.0946 -0.6173 1.3706
C 1.1492 -0.7193 -0.1472
C 0.0468 0.0284 -0.8739
N -0.1779 1.4222 -0.4589
C -1.5193 1.2941 -0.2239
O -2.3887 2.0708 0.0576
C -1.4270 -0.2277 -0.4805
F -2.2216 -0.6887 -1.4935
H 1.9311 -1.1523 1.8153
H 1.1456 0.4196 1.6977
H 0.1790 -1.0479 1.7740
H 2.1106 -0.3433 -0.5036
H 1.0975 -1.7644 -0.4594
H 0.1603 -0.0694 -1.9544
H 0.4000 2.2437 -0.5187
H -1.5802 -0.8485 0.3989

### FC(F)(F)N1CCC(S)CC1

conformer: shape | relative energy (kJ/mol)
1: F1-C2-N5-C6 -64°; C7-C8-S9-H17 -62°; C2 on N5 equatorial; S9 on C8 equatorial | 0.0
2: F1-C2-N5-C6 -176°; C7-C8-S9-H17 -178°; C2 on N5 equatorial; S9 on C8 equatorial | 1.7
3: F1-C2-N5-C6 -176°; C7-C8-S9-H17 64°; C2 on N5 equatorial; S9 on C8 axial | 4.7
4: F1-C2-N5-C6 64°; C7-C8-S9-H17 -63°; C2 on N5 equatorial; S9 on C8 axial | 5.0
5: F1-C2-N5-C6 172°; C7-C8-S9-H17 -60°; C2 on N5 axial; S9 on C8 equatorial | 9.2